## Binding of pairs of molecules (computed, gas phase, best geometry found, against the relaxed molecules far apart, ±0.1 kcal/mol)

pair: interaction energy (kcal/mol)
C[S@@](=O)/C=C/P with c1ccoc1: -4.8
C=C=CCCN with CC#N: -4.6
CC(C)(C)CBr with CC(C)=O: -5.6
[SiH3]/C=C/C1CC1 with CNC(C)=O: -5.4
S with FF: -1.1
CSCBr with CN(C)C: -5.5
N/C=C/[N+](=O)[O-] with CS: -5.5
NC(=O)[C@@H](O)Cl with Cc1ccccc1: -7.2
CS[C@@H]1O[C@@H]1C with O=c1cccc[nH]1: -9.9
C/C=C/CO with Clc1ccccc1: -5.3
c1ccccc1 with [SiH4]: -2.3
BrC1CC1 with OC=O: -5.9